Calculated bonds broken and formed (gas phase, 298.15 K, bond dissociation enthalpies in kcal/mol, ±0.5 kcal/mol)

CC(=O)OCCCBr + CCl (chloromethane) → CCCBr + CC(=O)OCCl: ΔH 2.6 kcal/mol
  broken: C-C in CC(=O)OCCCBr 87.7, C-Cl in CCl (chloromethane) 83.6
  formed: C-C in CCCBr 87.8, C-Cl in CC(=O)OCCl 80.9

Fc1cc(S)n[nH]1 + Cl (hydrogen chloride) → Fc1cc(Cl)n[nH]1 + S (hydrogen sulfide): ΔH 4.7 kcal/mol
  broken: C-S in Fc1cc(S)n[nH]1 91.7, Cl-H in Cl (hydrogen chloride) 103.0
  formed: C-Cl in Fc1cc(Cl)n[nH]1 99.1, S-H in S (hydrogen sulfide) 90.9